Geometry (computed, gas phase, Å, at the energy minimum)

O=C(O)CO[C@H]1C[C@@H]1Oc1cccc(Cl)c1, C11H11ClO4

27
O=C(O)CO[C@H]1C[C@@H]1Oc1cccc(Cl)c1 C11H11ClO4
O -0.694 -3.200 3.077
C -1.458 -3.389 2.172
O -2.749 -3.734 2.344
C -1.142 -3.276 0.696
O 0.204 -2.989 0.443
C 0.541 -1.671 0.753
C 1.628 -1.063 -0.071
C 0.199 -0.617 -0.243
O -0.200 0.609 0.292
C 0.121 1.729 -0.418
C -0.289 2.939 0.141
C -0.007 4.126 -0.514
C 0.682 4.130 -1.726
C 1.076 2.916 -2.258
Cl 1.937 2.886 -3.762
C 0.808 1.705 -1.627
H -2.897 -3.785 3.296
H -1.371 -4.231 0.227
H -1.807 -2.520 0.266
H 0.483 -1.405 1.800
H 2.048 -1.674 -0.856
H 2.303 -0.385 0.427
H -0.320 -0.918 -1.146
H -0.821 2.925 1.081
H -0.324 5.063 -0.079
H 0.908 5.050 -2.242
H 1.139 0.781 -2.073

Rotational constants (GHz): 1.156, 0.173, 0.159

F[C@H]1SC[C@H]2CCNC[C@@H]21, C7H12FNS

22
F[C@H]1SC[C@H]2CCNC[C@@H]21 C7H12FNS
F -0.671 3.070 -0.871
C -0.241 2.226 0.142
S -1.429 2.192 1.518
C -1.687 0.392 1.414
C -0.405 -0.131 0.788
C -0.413 -1.574 0.310
C 0.902 -1.864 -0.406
N 1.078 -0.931 -1.513
C 1.173 0.454 -1.065
C -0.133 0.807 -0.379
H 0.705 2.637 0.493
H -2.551 0.164 0.788
H -1.863 0.015 2.419
H 0.403 -0.008 1.520
H -1.242 -1.729 -0.384
H -0.540 -2.260 1.149
H 1.722 -1.797 0.326
H 0.899 -2.876 -0.808
H 1.897 -1.180 -2.050
H 1.341 1.094 -1.930
H 2.001 0.613 -0.354
H -0.944 0.687 -1.105

Rotational constants (GHz): 1.977, 0.898, 0.661